# Reaction thermochemistry, computed (isolated molecules, 298.15 K, from a machine-learned potential, ±0.8 kcal/mol)

{"reaction": "c1[nH]nc2c1CCOC2 + ClCl (chlorine) ⇌ ClC1OCCc2c[nH]nc21 + Cl (hydrogen chloride)", "heat_of_reaction_kcal_per_mol": -33.0, "delta_g_kcal_per_mol": -32.3}
{"reaction": "c1[nH]nc2c1CCOC2 + ClCl (chlorine) ⇌ Clc1[nH]nc2c1CCOC2 + Cl (hydrogen chloride)", "heat_of_reaction_kcal_per_mol": -27.1, "delta_g_kcal_per_mol": -26.8}
{"reaction": "c1[nH]nc2c1CCOC2 + O[N+](=O)[O-] (nitric acid) ⇌ O=[N+]([O-])c1[nH]nc2c1CCOC2 + O (water)", "heat_of_reaction_kcal_per_mol": -28.1, "delta_g_kcal_per_mol": -26.7}
{"reaction": "c1[nH]nc2c1CCOC2 + ClCl (chlorine) ⇌ ClC1Cc2c[nH]nc2CO1 + Cl (hydrogen chloride)", "heat_of_reaction_kcal_per_mol": -33.4, "delta_g_kcal_per_mol": -32.8}
{"reaction": "CS(=O)(=O)C(N)Cc1ccc(C(F)(F)F)cc1 + ClCl (chlorine) ⇌ CS(=O)(=O)C(N)C(Cl)c1ccc(C(F)(F)F)cc1 + Cl (hydrogen chloride)", "heat_of_reaction_kcal_per_mol": -26.3, "delta_g_kcal_per_mol": -25.6}
{"reaction": "CS(=O)(=O)C(N)Cc1ccc(C(F)(F)F)cc1 + ClCl (chlorine) ⇌ CS(=O)(=O)C(N)(Cl)Cc1ccc(C(F)(F)F)cc1 + Cl (hydrogen chloride)", "heat_of_reaction_kcal_per_mol": -28.9, "delta_g_kcal_per_mol": -27.9}
{"reaction": "CS(=O)(=O)C(N)Cc1ccc(C(F)(F)F)cc1 + O[N+](=O)[O-] (nitric acid) ⇌ CS(=O)(=O)C(N)Cc1ccc(C(F)(F)F)c([N+](=O)[O-])c1 + O (water)", "heat_of_reaction_kcal_per_mol": -21.2, "delta_g_kcal_per_mol": -19.3}
{"reaction": "CS(=O)(=O)C(N)Cc1ccc(C(F)(F)F)cc1 + ClCl (chlorine) ⇌ CS(=O)(=O)C(N)Cc1ccc(C(F)(F)F)cc1Cl + Cl (hydrogen chloride)", "heat_of_reaction_kcal_per_mol": -29.1, "delta_g_kcal_per_mol": -28.2}
{"reaction": "CCC(=O)C=CC[N+](=O)[O-] + ClCl (chlorine) ⇌ O=C(C=CC[N+](=O)[O-])CCCl + Cl (hydrogen chloride)", "heat_of_reaction_kcal_per_mol": -27.1, "delta_g_kcal_per_mol": -27.0}
{"reaction": "CCC(=O)C=CC[N+](=O)[O-] + C#N (hydrogen cyanide) ⇌ CCC(O)(C#N)C=CC[N+](=O)[O-]", "heat_of_reaction_kcal_per_mol": -7.9, "delta_g_kcal_per_mol": 3.2}
{"reaction": "CCC(=O)C=CC[N+](=O)[O-] + C (methane) ⇌ CC (ethane) + CC(=O)C=CC[N+](=O)[O-]", "heat_of_reaction_kcal_per_mol": 3.1, "delta_g_kcal_per_mol": 2.1}
{"reaction": "CCC(=O)C=CC[N+](=O)[O-] + O (water) ⇌ CCC(=O)CC(O)C[N+](=O)[O-]", "heat_of_reaction_kcal_per_mol": -13.1, "delta_g_kcal_per_mol": -1.9}
{"reaction": "CC(=O)Oc1cccc(N(C)C)n1 + ClCl (chlorine) ⇌ CN(C)c1cccc(OC(=O)CCl)n1 + Cl (hydrogen chloride)", "heat_of_reaction_kcal_per_mol": -23.1, "delta_g_kcal_per_mol": -22.2}
{"reaction": "CC(=O)Oc1cccc(N(C)C)n1 + O[N+](=O)[O-] (nitric acid) ⇌ CC(=O)Oc1nc(N(C)C)ccc1[N+](=O)[O-] + O (water)", "heat_of_reaction_kcal_per_mol": -28.1, "delta_g_kcal_per_mol": -26.4}
{"reaction": "CC(=O)Oc1cccc(N(C)C)n1 + ClCl (chlorine) ⇌ CC(=O)Oc1cccc(N(C)CCl)n1 + Cl (hydrogen chloride)", "heat_of_reaction_kcal_per_mol": -32.4, "delta_g_kcal_per_mol": -30.9}
{"reaction": "CC(=O)Oc1cccc(N(C)C)n1 + C (methane) ⇌ CC (ethane) + CN(C)c1cccc(OC=O)n1", "heat_of_reaction_kcal_per_mol": 9.5, "delta_g_kcal_per_mol": 9.0}
{"reaction": "COc1c[nH]c(SC)n1 + O[N+](=O)[O-] (nitric acid) ⇌ COc1nc(SC)[nH]c1[N+](=O)[O-] + O (water)", "heat_of_reaction_kcal_per_mol": -30.1, "delta_g_kcal_per_mol": -28.3}
{"reaction": "COc1c[nH]c(SC)n1 + ClCl (chlorine) ⇌ COc1nc(SC)[nH]c1Cl + Cl (hydrogen chloride)", "heat_of_reaction_kcal_per_mol": -25.2, "delta_g_kcal_per_mol": -24.9}
{"reaction": "COc1c[nH]c(SC)n1 + ClCl (chlorine) ⇌ COc1c[nH]c(SCCl)n1 + Cl (hydrogen chloride)", "heat_of_reaction_kcal_per_mol": -27.2, "delta_g_kcal_per_mol": -26.1}
{"reaction": "COc1c[nH]c(SC)n1 + ClCl (chlorine) ⇌ CSc1nc(OCCl)c[nH]1 + Cl (hydrogen chloride)", "heat_of_reaction_kcal_per_mol": -31.1, "delta_g_kcal_per_mol": -30.1}
{"reaction": "C=CC(CC(C)=O)OCC=Cc1ccc(F)cc1 + O[N+](=O)[O-] (nitric acid) ⇌ C=CC(CC(C)=O)OCC=Cc1ccc(F)cc1[N+](=O)[O-] + O (water)", "heat_of_reaction_kcal_per_mol": -23.3, "delta_g_kcal_per_mol": -21.7}
{"reaction": "C=CC(CC(C)=O)OCC=Cc1ccc(F)cc1 + NO (hydroxylamine) ⇌ C=CC(CC(C)=NO)OCC=Cc1ccc(F)cc1 + O (water)", "heat_of_reaction_kcal_per_mol": -9.9, "delta_g_kcal_per_mol": -7.4}
{"reaction": "C=CC(CC(C)=O)OCC=Cc1ccc(F)cc1 + C (methane) ⇌ C=CC(CC)OCC=Cc1ccc(F)cc1 + CC=O (acetaldehyde)", "heat_of_reaction_kcal_per_mol": 10.8, "delta_g_kcal_per_mol": 7.9}
{"reaction": "C=CC(CC(C)=O)OCC=Cc1ccc(F)cc1 + O (water) ⇌ C=CC(CC(C)=O)OCC(O)Cc1ccc(F)cc1", "heat_of_reaction_kcal_per_mol": -9.4, "delta_g_kcal_per_mol": 3.4}
{"reaction": "Cc1ccc(NC(C(=O)O)S(C)=O)cc1 + O[N+](=O)[O-] (nitric acid) ⇌ Cc1ccc(NC(C(=O)O)S(C)=O)cc1[N+](=O)[O-] + O (water)", "heat_of_reaction_kcal_per_mol": -23.4, "delta_g_kcal_per_mol": -21.2}
{"reaction": "Cc1ccc(NC(C(=O)O)S(C)=O)cc1 + ClCl (chlorine) ⇌ Cc1ccc(NC(Cl)(C(=O)O)S(C)=O)cc1 + Cl (hydrogen chloride)", "heat_of_reaction_kcal_per_mol": -21.0, "delta_g_kcal_per_mol": -20.4}
{"reaction": "Cc1ccc(NC(C(=O)O)S(C)=O)cc1 + CO (methanol) ⇌ COC(=O)C(Nc1ccc(C)cc1)S(C)=O + O (water)", "heat_of_reaction_kcal_per_mol": -0.4, "delta_g_kcal_per_mol": 0.1}
{"reaction": "Cc1ccc(NC(C(=O)O)S(C)=O)cc1 + ClCl (chlorine) ⇌ Cc1ccc(NC(C(=O)O)S(C)=O)c(Cl)c1 + Cl (hydrogen chloride)", "heat_of_reaction_kcal_per_mol": -29.8, "delta_g_kcal_per_mol": -29.0}
{"reaction": "CCc1ncc([N+](=O)[O-])cn1 + ClCl (chlorine) ⇌ O=[N+]([O-])c1cnc(CCCl)nc1 + Cl (hydrogen chloride)", "heat_of_reaction_kcal_per_mol": -28.0, "delta_g_kcal_per_mol": -27.1}
{"reaction": "CCc1ncc([N+](=O)[O-])cn1 + ClCl (chlorine) ⇌ CCc1ncc([N+](=O)[O-])c(Cl)n1 + Cl (hydrogen chloride)", "heat_of_reaction_kcal_per_mol": -24.8, "delta_g_kcal_per_mol": -24.2}
{"reaction": "CCc1ncc([N+](=O)[O-])cn1 + 3 [H][H] (hydrogen) ⇌ CCc1ncc(N)cn1 + 2 O (water)", "heat_of_reaction_kcal_per_mol": -111.8, "delta_g_kcal_per_mol": -108.6}
{"reaction": "CCc1ncc([N+](=O)[O-])cn1 + C (methane) ⇌ CC (ethane) + Cc1ncc([N+](=O)[O-])cn1", "heat_of_reaction_kcal_per_mol": 2.6, "delta_g_kcal_per_mol": 1.3}
{"reaction": "CS(=O)(=O)c1cc2ccc(O)cc2o1 + ClCl (chlorine) ⇌ CS(=O)(=O)c1cc2ccc(O)c(Cl)c2o1 + Cl (hydrogen chloride)", "heat_of_reaction_kcal_per_mol": -28.3, "delta_g_kcal_per_mol": -27.6}
{"reaction": "CS(=O)(=O)c1cc2ccc(O)cc2o1 + ClCl (chlorine) ⇌ O=S(=O)(CCl)c1cc2ccc(O)cc2o1 + Cl (hydrogen chloride)", "heat_of_reaction_kcal_per_mol": -22.8, "delta_g_kcal_per_mol": -22.0}
{"reaction": "CS(=O)(=O)c1cc2ccc(O)cc2o1 + ClCl (chlorine) ⇌ CS(=O)(=O)c1cc2c(Cl)cc(O)cc2o1 + Cl (hydrogen chloride)", "heat_of_reaction_kcal_per_mol": -28.6, "delta_g_kcal_per_mol": -28.0}
{"reaction": "CS(=O)(=O)c1cc2ccc(O)cc2o1 + O[N+](=O)[O-] (nitric acid) ⇌ CS(=O)(=O)c1cc2ccc(O)c([N+](=O)[O-])c2o1 + O (water)", "heat_of_reaction_kcal_per_mol": -28.4, "delta_g_kcal_per_mol": -26.3}
{"reaction": "CC(=O)OCS(=O)(=O)NCC(C)C + ClCl (chlorine) ⇌ CC(=O)OCS(=O)(=O)NCC(C)(C)Cl + Cl (hydrogen chloride)", "heat_of_reaction_kcal_per_mol": -33.6, "delta_g_kcal_per_mol": -32.4}
{"reaction": "CC(=O)OCS(=O)(=O)NCC(C)C + ClCl (chlorine) ⇌ CC(C)CNS(=O)(=O)COC(=O)CCl + Cl (hydrogen chloride)", "heat_of_reaction_kcal_per_mol": -22.4, "delta_g_kcal_per_mol": -21.4}
{"reaction": "CC(=O)OCS(=O)(=O)NCC(C)C + C (methane) ⇌ CC (ethane) + CCCNS(=O)(=O)COC(C)=O", "heat_of_reaction_kcal_per_mol": 4.6, "delta_g_kcal_per_mol": 3.4}
{"reaction": "CC(=O)OCS(=O)(=O)NCC(C)C + O (water) ⇌ CC(=O)O (acetic acid) + CC(C)CNS(=O)(=O)CO", "heat_of_reaction_kcal_per_mol": 0.5, "delta_g_kcal_per_mol": -1.6}
{"reaction": "O=CCN=CCC(=O)O ⇌ CC=NCC=O + O=C=O (carbon dioxide)", "heat_of_reaction_kcal_per_mol": -8.7, "delta_g_kcal_per_mol": -19.2}
{"reaction": "O=CCN=CCC(=O)O + NO (hydroxylamine) ⇌ O=C(O)CC=NCC=NO + O (water)", "heat_of_reaction_kcal_per_mol": -13.8, "delta_g_kcal_per_mol": -11.4}
{"reaction": "O=CCN=CCC(=O)O + [H][H] (hydrogen) ⇌ O=CCNCCC(=O)O", "heat_of_reaction_kcal_per_mol": -23.1, "delta_g_kcal_per_mol": -12.9}
{"reaction": "O=CCN=CCC(=O)O + C#N (hydrogen cyanide) ⇌ N#CC(O)CN=CCC(=O)O", "heat_of_reaction_kcal_per_mol": -16.1, "delta_g_kcal_per_mol": -4.2}
{"reaction": "CC(=O)CC=CC(O)[Si](C)(C)C + O (water) ⇌ CC(=O)CCC(O)C(O)[Si](C)(C)C", "heat_of_reaction_kcal_per_mol": -13.0, "delta_g_kcal_per_mol": -1.6}
{"reaction": "CC(=O)CC=CC(O)[Si](C)(C)C + C (methane) ⇌ C=CCC(C)=O + CC(O)[Si](C)(C)C", "heat_of_reaction_kcal_per_mol": 8.0, "delta_g_kcal_per_mol": 3.8}
{"reaction": "CC(=O)CC=CC(O)[Si](C)(C)C + CN (methylamine) ⇌ CN=C(C)CC=CC(O)[Si](C)(C)C + O (water)", "heat_of_reaction_kcal_per_mol": 0.7, "delta_g_kcal_per_mol": 0.7}
{"reaction": "CC(=O)CC=CC(O)[Si](C)(C)C ⇌ CC(=O)CC=CC(=O)[Si](C)(C)C + [H][H] (hydrogen)", "heat_of_reaction_kcal_per_mol": 17.2, "delta_g_kcal_per_mol": 7.0}